Bonds broken and formed, computed (gas phase, 298.15 K, bond dissociation enthalpies in kcal/mol, from a machine-learned potential, ±0.6 kcal/mol)

NC(=O)COC(=O)c1cccc(F)c1 + hydrogen ([H][H]) → acetamide (CC(N)=O) + O=C(O)c1cccc(F)c1
Broken: C-O in NC(=O)COC(=O)c1cccc(F)c1 84.9, H-H in hydrogen ([H][H]) 104.1
Formed: C-H in acetamide (CC(N)=O) 98.5, O-H in O=C(O)c1cccc(F)c1 109.9
ΔH = 189.0 - 208.4 = -19.4 kcal/mol

NC(=O)c1cccc(C(=O)OCC(F)(F)F)c1 + chloromethane (CCl) → methane (C) + NC(=O)c1cc(C(=O)OCC(F)(F)F)ccc1Cl
Broken: H-C in NC(=O)c1cccc(C(=O)OCC(F)(F)F)c1 111.9, C-Cl in chloromethane (CCl) 83.6
Formed: H-C in methane (C) 104.7, C-Cl in NC(=O)c1cc(C(=O)OCC(F)(F)F)ccc1Cl 92.5
ΔH = 195.5 - 197.2 = -1.7 kcal/mol